# Reaction enthalpies from bond strengths, computed (gas phase, 298.15 K, bond dissociation enthalpies in kcal/mol, from a machine-learned potential, ±0.5 kcal/mol)

CC(=O)NCNC(=O)OCCO + hydrogen ([H][H]) -> O=CNCNC(=O)OCCO + methane (C)
Broken: C-C in CC(=O)NCNC(=O)OCCO 89.5, H-H in hydrogen ([H][H]) 104.1
Formed: C-H in O=CNCNC(=O)OCCO 95.7, C-H in methane (C) 104.7
ΔH = 193.6 - 200.4 = -6.8 kcal/mol

CN=Cc1ccc(C#N)cc1 + ammonia (N) -> CN=Cc1ccc(N)cc1 + hydrogen cyanide (C#N)
Broken: C-C in CN=Cc1ccc(C#N)cc1 133.7, N-H in ammonia (N) 107.2
Formed: C-N in CN=Cc1ccc(N)cc1 104.9, C-H in hydrogen cyanide (C#N) 126.3
ΔH = 240.9 - 231.2 = 9.7 kcal/mol